## Isomers (computed, isolated molecules, 298.15 K)

### C12H20N6O4 (±0.3 kcal/mol)

| isomer | relative enthalpy (kcal/mol) |
| --- | --- |
| CCOCOc1cc(C(=O)N[C@H]2CCO[C@H](NN)C2)nnn1 | 0.0 |
| CCOCOc1cc(C(=O)N[C@H]2CCO[C@@H](NN)C2)nnn1 | 2.0 |

### C9H14O3 (±0.2 kcal/mol)

| isomer | relative enthalpy (kcal/mol) |
| --- | --- |
| C=C(C)C[C@H](OC(C)=O)[C@@H]1CO1 | 0.0 |
| C=C(C)C[C@H](OC(C)=O)[C@H]1CO1 | 0.7 |

### C7H16N2 (±0.4 kcal/mol)

| isomer | relative enthalpy (kcal/mol) |
| --- | --- |
| C[C@H]1CC[C@@](N)(CN)C1 | 0.0 |
| CC(C)[C@H]1CCNCN1 | 7.2 |
| CC[C@H]1CNCN(C)C1 | 12.4 |
| C[C@H]1CCC[C@@H](NN)C1 | 17.6 |
| NNC1CCCCCC1 | 26.3 |
| C[C@H]1CC[C@@]1(N)N(C)C | 26.5 |

### C11H11NO2 (±0.2 kcal/mol)

| isomer | relative enthalpy (kcal/mol) |
| --- | --- |
| C=CCC(=O)O/N=C/c1ccccc1 | 0.0 |
| C=CCC(=O)O/N=C\c1ccccc1 | 2.1 |

### C9H16OS (±0.2 kcal/mol)

| isomer | relative enthalpy (kcal/mol) |
| --- | --- |
| C1CC[C@H]2SCC[C@@H]2COC1 | 0.0 |
| C1CC[C@H]2SCC[C@H]2COC1 | 1.6 |

### C6H8N2OS (±0.5 kcal/mol)

| isomer | relative enthalpy (kcal/mol) |
| --- | --- |
| CSc1ccc(C(N)=O)[nH]1 | 0.0 |
| COc1ccnc(SC)n1 | 16.4 |
| OCCc1cncc(S)n1 | 21.1 |

### C4H7NOS (±0.3 kcal/mol)

| isomer | relative enthalpy (kcal/mol) |
| --- | --- |
| C[C@](O)(C#N)CS | 0.0 |
| C/N=C(\S)CC=O | 12.2 |
| CC(=O)/C=N/CS | 12.2 |
| CSCOCC#N | 17.4 |
| C[S@](=O)CC#CN | 53.6 |

### C15H23N5O3S (±1 kcal/mol)

| isomer | relative enthalpy (kcal/mol) |
| --- | --- |
| NS(=O)(=O)[C@H]1CCNC[C@H](NC(=O)c2cccnn2)[C@@H]2CCC[C@H]21 | 0.0 |
| CNCC(=O)c1cnnnc1[C@H](S)NC[C@@H]1CCC[C@H]1C(=O)OC | 39.0 |